Distorted molecules, calculated forces (eV/Å, ±0.009) and positions (Å). Atoms in the order of the SMILES, hydrogens last

## Nc1ccc(C[C@H](Br)CC=O)cc1

Energy above the relaxed shape: 2.351 eV

{"atoms": ["N", "C", "C", "C", "C", "C", "C", "Br", "C", "C", "O", "C", "C", "H", "H", "H", "H", "H", "H", "H", "H", "H", "H", "H", "H"],
 "forces": [[-0.337, 0.482, 0.039], [5.991, -1.58, 0.565], [-6.565, -2.875, -1.117], [2.433, 6.889, 0.964], [1.875, -4.379, -0.471], [-4.233, 0.615, 0.347], [0.279, -3.347, -0.057], [0.843, 0.447, 0.485], [-0.249, 0.017, 0.549], [0.225, -2.631, 1.577], [-0.759, 1.477, -1.769], [-7.543, 1.766, -0.456], [-0.628, 0.581, -0.96], [0.253, 0.073, 0.059], [-0.732, -0.021, -0.019], [3.591, -0.45, 0.7], [-0.934, -2.143, -0.291], [1.675, -0.056, 1.035], [1.395, 1.368, -0.883], [-1.037, 1.252, -0.112], [0.465, -0.236, -0.701], [-0.682, 1.503, -0.308], [1.076, 1.122, -0.017], [3.413, -0.527, 0.31], [0.185, 0.651, 0.532]],
 "positions": [[2.154, -3.329, -0.758], [1.468, -2.078, -0.72], [2.364, -0.925, -0.439], [1.657, 0.199, -0.36], [0.31, 0.498, -0.614], [-0.297, 1.791, -0.566], [-0.764, 2.27, 0.848], [0.723, 2.77, 1.923], [-1.488, 1.127, 1.645], [-2.853, 0.778, 1.082], [-3.366, 1.267, 0.137], [-0.29, -0.701, -0.953], [0.152, -2.007, -0.932], [1.683, -4.046, -1.29], [3.158, -3.282, -0.93], [3.323, -1.012, -0.186], [2.266, 1.197, -0.131], [-1.284, 1.777, -1.193], [0.279, 2.558, -0.954], [-1.36, 3.119, 0.757], [-1.728, 1.475, 2.685], [-0.882, 0.159, 1.759], [-3.435, -0.112, 1.561], [-1.541, -0.559, -1.165], [-0.423, -2.865, -1.314]]}

## C=C(C)C(=O)OC

Energy above the relaxed shape: 0.739 eV

{"atoms": ["C", "C", "C", "C", "O", "O", "C", "H", "H", "H", "H", "H", "H", "H", "H"],
 "forces": [[0.514, -1.247, 2.9], [-3.094, 3.234, -1.175], [3.308, -2.953, 2.342], [2.371, -1.718, -2.878], [-0.91, 1.033, 0.612], [-0.245, 0.475, 1.144], [-1.68, -1.433, 0.286], [0.589, -0.318, -1.201], [-0.594, 0.274, 0.116], [-0.063, 0.977, -0.505], [-0.54, 0.212, -0.864], [-0.925, 0.156, -0.611], [0.176, 0.216, -0.049], [0.45, 0.186, -0.052], [0.644, 0.906, -0.066]],
 "positions": [[-0.148, -0.805, 1.72], [-0.495, 0.116, 0.875], [-1.694, 1.223, 1.065], [0.075, 0.213, -0.445], [-0.162, 0.974, -1.347], [1.006, -0.784, -0.733], [1.65, -0.688, -2.014], [-0.629, -0.797, 2.738], [0.687, -1.488, 1.519], [-1.191, 2.156, 1.017], [-1.965, 1.061, 2.13], [-2.432, 1.023, 0.342], [0.897, -0.902, -2.779], [2.342, -1.516, -2.003], [2.061, 0.268, -2.186]]}

## C=C[C@H](Cl)S/C=C\CF

Energy above the relaxed shape: 2.630 eV

{"atoms": ["C", "C", "C", "Cl", "S", "C", "C", "C", "F", "H", "H", "H", "H", "H", "H", "H", "H"],
 "forces": [[5.095, 1.167, -3.192], [-5.473, -2.227, 3.948], [3.767, 0.717, 4.512], [1.494, -1.602, -1.533], [-3.393, 0.77, -3.572], [-8.078, -1.786, 5.629], [0.051, -1.086, 2.941], [-0.509, 2.251, 3.214], [0.259, -0.95, -0.437], [0.078, 0.193, 0.02], [-1.392, 0.917, 1.262], [0.745, -0.364, -1.322], [-0.673, 1.7, -2.42], [8.311, -0.208, -2.775], [0.151, 1.84, -2.812], [1.232, -0.18, -2.267], [-1.666, -1.151, -1.196]],
 "positions": [[2.459, 0.88, 0.916], [1.435, 0.295, 1.357], [0.981, -1.171, 1.205], [2.261, -1.982, 0.4], [-0.542, -1.425, 0.627], [-0.341, -0.405, -1.074], [-1.364, 0.201, -1.632], [-2.717, 0.268, -1.066], [-3.221, 1.594, -1.235], [2.656, 1.904, 1.175], [3.217, 0.37, 0.211], [0.774, 0.795, 2.139], [1.057, -1.719, 2.305], [0.543, -0.437, -1.34], [-1.083, 0.813, -2.383], [-2.898, 0.127, 0.096], [-3.335, -0.41, -1.537]]}

## COC(=O)c1cccc(P(C)(C)=O)c1

Energy above the relaxed shape: 2.461 eV

{"atoms": ["C", "O", "C", "O", "C", "C", "C", "C", "C", "P", "C", "C", "O", "C", "H", "H", "H", "H", "H", "H", "H", "H", "H", "H", "H", "H", "H"],
 "forces": [[2.68, 5.542, -0.504], [0.494, -1.861, 1.992], [1.095, -3.27, -0.195], [-1.131, 2.582, -1.786], [0.788, 1.619, -0.691], [-1.765, 1.096, 1.746], [-1.66, 3.645, -7.387], [2.844, -6.477, 4.615], [-1.481, 4.521, 2.44], [-1.445, 4.201, 0.681], [0.263, -1.547, -0.388], [-0.91, 0.509, -0.955], [0.883, -2.975, -1.322], [1.391, -6.393, -1.547], [-0.083, 0.113, -1.502], [-3.287, -4.325, 1.297], [0.511, -0.498, 0.266], [0.17, 0.231, -1.124], [1.079, -2.245, 0.198], [-0.886, 2.96, 2.882], [0.342, 0.071, -0.098], [-0.166, 1.271, 0.842], [0.262, -0.045, -0.142], [0.703, -0.542, -0.143], [0.315, -0.267, 0.904], [-0.358, -0.124, 0.088], [-0.649, 2.207, -0.168]],
 "positions": [[0.188, -1.692, -4.493], [-0.06, -0.551, -3.595], [0.113, -0.93, -2.276], [0.548, -2.046, -1.894], [-0.233, 0.077, -1.311], [-0.517, 1.33, -1.743], [-0.829, 2.318, -0.739], [-0.706, 2.141, 0.502], [-0.172, 0.787, 0.962], [0.097, 0.503, 2.752], [1.794, 0.043, 2.922], [-0.901, -0.901, 3.192], [-0.277, 1.817, 3.489], [0.029, -0.102, 0.049], [-0.062, -1.196, -5.387], [-0.454, -2.399, -4.334], [1.224, -1.94, -4.499], [-0.781, 1.531, -2.74], [-1.264, 3.37, -1.053], [-0.818, 2.788, 1.242], [2.378, 0.902, 2.632], [2.033, -0.879, 2.293], [1.931, -0.172, 3.985], [-1.953, -0.548, 3.078], [-0.769, -1.169, 4.21], [-0.639, -1.721, 2.524], [0.397, -1.196, 0.275]]}